Conformers, computed (isolated molecules, atoms numbered as in the SMILES, hydrogens last, machine-learned potential, ±0.1 kcal/mol)

CP(C)[C@H]1CC[C@H]2CC[C@H]2CC1

| conformer | shape | energy above the lowest (kcal/mol) |
| --- | --- | --- |
| 1 | C1-P2-C4-C5 161° | 0.00 |
| 2 | C1-P2-C4-C5 161° | 1.18 |
| 3 | C1-P2-C4-C5 -85° | 2.29 |
| 4 | C1-P2-C4-C5 -87° | 2.41 |
| 5 | C1-P2-C4-C5 43° | 2.82 |

CP(C)[C@@H]1CC[C@H]2CCCN[C@H]21

| conformer | shape | energy above the lowest (kcal/mol) |
| --- | --- | --- |
| 1 | C1-P2-C4-C5 -67°; C6 on C7 axial; C4 on C12 equatorial | 0.00 |
| 2 | C1-P2-C4-C5 53°; C6 on C7 axial; C4 on C12 equatorial | 1.19 |
| 3 | C1-P2-C4-C5 179°; C6 on C7 axial; C4 on C12 equatorial | 1.24 |
| 4 | C1-P2-C4-C5 -47°; C6 on C7 axial; C4 on C12 equatorial | 2.59 |
| 5 | C1-P2-C4-C5 64°; C6 on C7 equatorial; C4 on C12 axial | 2.69 |

CP(C)[C@@H]1CC[C@@H]2CCOCC[C@]23CCCNCO[C@@H]3C1

| conformer | shape | energy above the lowest (kcal/mol) |
| --- | --- | --- |
| 1 | C1-P2-C4-C5 -72° | 0.00 |
| 2 | C1-P2-C4-C5 -74° | 0.72 |
| 3 | C1-P2-C4-C5 172° | 0.89 |
| 4 | C1-P2-C4-C5 40° | 0.89 |
| 5 | C1-P2-C4-C5 40° | 1.54 |

CP(C)[C@@H]1CC[C@@H]2CCOCC[C@]23CCCNCO[C@H]3C1

| conformer | shape | energy above the lowest (kcal/mol) |
| --- | --- | --- |
| 1 | C1-P2-C4-C5 -67° | 0.00 |
| 2 | C1-P2-C4-C5 -76° | 1.00 |
| 3 | C1-P2-C4-C5 169° | 2.08 |
| 4 | C1-P2-C4-C5 40° | 2.42 |
| 5 | C1-P2-C4-C5 -73° | 3.32 |

CP(C)[C@@H]1CC[C@H]2CCOCC[C@@]23CCCNCO[C@@H]3C1

| conformer | shape | energy above the lowest (kcal/mol) |
| --- | --- | --- |
| 1 | C1-P2-C4-C5 -65° | 0.00 |
| 2 | C1-P2-C4-C5 -163° | 1.59 |
| 3 | C1-P2-C4-C5 86° | 2.25 |
| 4 | C1-P2-C4-C5 -40° | 2.52 |
| 5 | C1-P2-C4-C5 60° | 2.63 |

CP(C)[C@@H]1CC[C@@H]2CCS[C@H]2C1

| conformer | shape | energy above the lowest (kcal/mol) |
| --- | --- | --- |
| 1 | C1-P2-C4-C5 -169°; P2 on C4 axial; C8 on C7 equatorial; S10 on C11 equatorial | 0.00 |
| 2 | C1-P2-C4-C5 -70°; P2 on C4 axial; C8 on C7 equatorial; S10 on C11 equatorial | 2.75 |
| 3 | C1-P2-C4-C5 -160°; P2 on C4 axial; C8 on C7 equatorial; S10 on C11 equatorial | 2.86 |
| 4 | C1-P2-C4-C5 -74° | 4.07 |
| 5 | C1-P2-C4-C5 171° | 5.01 |